# Reaction thermochemistry (computed, isolated molecules, 298.15 K, ±1.5 to 5 kJ/mol)

reaction                                                                                      type                                                   ΔH (kJ/mol)  Gibbs energy of reaction (kJ/mol)
CC(=O)CC(=O)NCC=O + O -> CC(O)(O)CC(=O)NCC=O                                                  hydration of the carbonyl group                        -28          27
CC(=O)CC(=O)NCC=O + [H][H] -> CC(O)CC(=O)NCC=O                                                hydrogenation of the C=O bond                          -72          -32
CC(=O)CC(=O)NCC=O + C#N -> CC(O)(C#N)CC(=O)NCC=O                                              addition of hydrogen cyanide to the carbonyl group     -51          0
CC(=O)CC(=O)NCC=O + C -> CC + O=CCNC(=O)CC=O                                                  exchange of groups with methane                        44           41
CC(=O)CC(=O)NCC=O + NO -> CC(CC(=O)NCC=O)=NO + O                                              oxime formation                                        -52          -43
CC(=O)CC(=O)NCC=O + ClCl -> CC(=O)C(Cl)C(=O)NCC=O + Cl                                        chlorination of a saturated carbon                     -105         -103
CC(=O)CC(=O)NCC=O + C -> C=O + CCNC(=O)CC(C)=O                                                exchange of groups with methane                        40           35
CC(=O)CC(=O)NCC=O + NO -> CC(=O)CC(=O)NCC=NO + O                                              oxime formation                                        -52          -46
Nc1ccc(CCBr)cc1 + ClCl -> Nc1ccc(CC(Cl)Br)cc1 + Cl                                            chlorination of a saturated carbon                     -112         -107
Nc1ccc(CCBr)cc1 + C -> CBr + CCc1ccc(N)cc1                                                    exchange of groups with methane                        21           16
Nc1ccc(CCBr)cc1 + ClCl -> Nc1ccc(C(Cl)CBr)cc1 + Cl                                            chlorination of a saturated carbon                     -122         -117
Nc1ccc(CCBr)cc1 -> C=Cc1ccc(N)cc1 + Br                                                        loss of hydrogen bromide                               63           19
Nc1ccc(CCBr)cc1 + ClCl -> Nc1ccc(CCBr)cc1Cl + Cl                                              chlorination of the aromatic ring                      -127         -124
Nc1ccc(CCBr)cc1 + ClCl -> Nc1ccc(CCBr)c(Cl)c1 + Cl                                            chlorination of the aromatic ring                      -126         -122
Nc1ccc(CCBr)cc1 + O[N+](=O)[O-] -> Nc1ccc(CCBr)c([N+](=O)[O-])c1 + O                          nitration of the aromatic ring with nitric acid        -121         -111
Nc1ccc(CCBr)cc1 + Cl -> Nc1ccc(CCCl)cc1 + Br                                                  exchange of bromine for chlorine                       9            9
NCc1cnnc(O)c1 + ClCl -> NC(Cl)c1cnnc(O)c1 + Cl                                                chlorination of a saturated carbon                     -136         -132
NCc1cnnc(O)c1 + ClCl -> NCc1cc(O)nnc1Cl + Cl                                                  chlorination of the aromatic ring                      -124         -121
NCc1cnnc(O)c1 + O[N+](=O)[O-] -> NCc1cc(O)nnc1[N+](=O)[O-] + O                                nitration of the aromatic ring with nitric acid        -105         -97
NCc1cnnc(O)c1 + ClCl -> NCc1cnnc(O)c1Cl + Cl                                                  chlorination of the aromatic ring                      -113         -110
NCc1cnnc(O)c1 + O[N+](=O)[O-] -> NCc1cnnc(O)c1[N+](=O)[O-] + O                                nitration of the aromatic ring with nitric acid        -89          -82
NCc1cnnc(O)c1 + C -> CN + Cc1cnnc(O)c1                                                        exchange of groups with methane                        16           7
NC[SiH3] + ClCl -> NC([SiH3])Cl + Cl                                                          chlorination of a saturated carbon                     -144         -141
CC(=O)OC(CC#N)C1CO1 + O -> CC(=O)OC(CC#N)C(O)CO                                               opening of the epoxide with water                      -97          -49
CC(=O)OC(CC#N)C1CO1 + ClCl -> N#CCC(OC(=O)CCl)C1CO1 + Cl                                      chlorination of a saturated carbon                     -94          -90
CC(=O)OC(CC#N)C1CO1 + C -> CC + N#CCC(OC=O)C1CO1                                              exchange of groups with methane                        44           43
CC(=O)OC(CC#N)C1CO1 + ClCl -> CC(=O)OC(CC#N)C1(Cl)CO1 + Cl                                    chlorination of a saturated carbon                     -129         -125
CC(=O)OC(CC#N)C1CO1 + O -> CC(=O)OC(CC(N)=O)C1CO1                                             addition of water to the C≡N bond                      -81          -29
CC(=O)OC(CC#N)C1CO1 + O -> CC(=O)O + N#CCC(O)C1CO1                                            hydrolysis of the C(=O)-O bond                         5            1
CC(=O)OC(CC#N)C1CO1 + C -> CC(=O)OCC1CO1 + CCC#N                                              exchange of groups with methane                        22           12
BrC1CCCCC1c1ccccc1 + ClCl -> Clc1ccc(C2CCCCC2Br)cc1 + Cl                                      chlorination of the aromatic ring                      -123         -121
BrC1CCCCC1c1ccccc1 + Cl -> ClC1CCCCC1c1ccccc1 + Br                                            exchange of bromine for chlorine                       8            8
BrC1CCCCC1c1ccccc1 + ClCl -> ClC1(Br)CCCCC1c1ccccc1 + Cl                                      chlorination of a saturated carbon                     -114         -109
BrC1CCCCC1c1ccccc1 + ClCl -> ClC1(c2ccccc2)CCCCC1Br + Cl                                      chlorination of a saturated carbon                     -121         -116
BrC1CCCCC1c1ccccc1 + O[N+](=O)[O-] -> O=[N+]([O-])c1ccc(C2CCCCC2Br)cc1 + O                    nitration of the aromatic ring with nitric acid        -130         -123
BrC1CCCCC1c1ccccc1 -> C1=CC(c2ccccc2)CCC1 + Br                                                loss of hydrogen bromide                               76           28
BrC1CCCCC1c1ccccc1 + ClCl -> Clc1cccc(C2CCCCC2Br)c1 + Cl                                      chlorination of the aromatic ring                      -124         -121
BrC1CCCCC1c1ccccc1 + N -> NC1CCCCC1c1ccccc1 + Br                                              exchange of bromine for amino                          18           21
Cc1ccc(C=CC(C=O)c2ccncc2)cc1 + C=CC=C -> Cc1ccc(C2CC=CCC2C(C=O)c2ccncc2)cc1                   Diels-Alder reaction with 1,3-butadiene                -159         -91
Cc1ccc(C=CC(C=O)c2ccncc2)cc1 + C -> CC=O + Cc1ccc(C=CCc2ccncc2)cc1                            exchange of groups with methane                        7            -2
Cc1ccc(C=CC(C=O)c2ccncc2)cc1 + [H][H] -> Cc1ccc(CCC(C=O)c2ccncc2)cc1                          hydrogenation of the C=C bond                          -119         -80
Cc1ccc(C=CC(C=O)c2ccncc2)cc1 + ClCl -> Cc1ccc(C=CC(Cl)(C=O)c2ccncc2)cc1 + Cl                  chlorination of a saturated carbon                     -118         -114
Cc1ccc(C=CC(C=O)c2ccncc2)cc1 + O -> Cc1ccc(C=CC(c2ccncc2)C(O)O)cc1                            hydration of the carbonyl group                        -39          12
Cc1ccc(C=CC(C=O)c2ccncc2)cc1 + Cl -> Cc1ccc(C(Cl)CC(C=O)c2ccncc2)cc1                          addition of hydrogen chloride to the C=C bond          -59          -11
Cc1ccc(C=CC(C=O)c2ccncc2)cc1 + O[N+](=O)[O-] -> Cc1ccc(C=CC(C=O)c2ccncc2)cc1[N+](=O)[O-] + O  nitration of the aromatic ring with nitric acid        -120         -109
Cc1ccc(C=CC(C=O)c2ccncc2)cc1 + C#N -> Cc1ccc(C=CC(c2ccncc2)C(O)C#N)cc1                        addition of hydrogen cyanide to the carbonyl group     -64          -15
CCC=NC(=O)CC1CCC1 + C -> C=NC(=O)CC1CCC1 + CCC                                                exchange of groups with methane                        40           33
CCC=NC(=O)CC1CCC1 + ClCl -> CCC=NC(=O)CC1(Cl)CCC1 + Cl                                        chlorination of a saturated carbon                     -137         -132
CCC=NC(=O)CC1CCC1 + [H][H] -> CCC=NC(=O)CC(C)CC                                               opening of the four-membered ring with hydrogen        -144         -113
CCC=NC(=O)CC1CCC1 + [H][H] -> CCC=NC(=O)CCCCC                                                 opening of the four-membered ring with hydrogen        -143         -112
CCC=NC(=O)CC1CCC1 + ClCl -> CCC=NC(=O)C(Cl)C1CCC1 + Cl                                        chlorination of a saturated carbon                     -120         -118
CCC=NC(=O)CC1CCC1 + [H][H] -> CCCNC(=O)CC1CCC1                                                hydrogenation of the C=N bond                          -134         -96
N=CC=O + [H][H] -> N=CCO                                                                      hydrogenation of the C=O bond                          -89          -51
N=CC=O + C -> C=O + CC=N                                                                      exchange of groups with methane                        34           28
N=CC=O + OO -> N=CC(=O)O + O                                                                  oxidation of the C(=O)-H group with hydrogen peroxide  -366         -359
N=CC=O + O -> N=CC(O)O                                                                        hydration of the carbonyl group                        -27          20
N=CC=O + NO -> N=CC=NO + O                                                                    oxime formation                                        -62          -56
N=CC=O + CO -> COC(O)C=N                                                                      addition of methanol to the carbonyl group             -56          -3
N=CC=O + C#N -> N#CC(O)C=N                                                                    addition of hydrogen cyanide to the carbonyl group     -61          -15
N=CC=O + CN -> CN=CC=N + O                                                                    imine formation with methylamine                       -34          -29
COC(=O)C(C)(C)CC(C)(C)C + O -> CC(C)(C)CC(C)(C)C(=O)O + CO                                    hydrolysis of the C(=O)-O bond                         22           16
COC(=O)C(C)(C)CC(C)(C)C + C -> CC(C)CC(C)(C)C + COC(C)=O                                      exchange of groups with methane                        12           -4
COC(=O)C(C)(C)CC(C)(C)C + C -> CC(C)C + CCC(C)(C)C(=O)OC                                      exchange of groups with methane                        5            -7
COC(=O)C(C)(C)CC(C)(C)C + ClCl -> COC(=O)C(C)(C)CC(C)(C)CCl + Cl                              chlorination of a saturated carbon                     -120         -115
COC(=O)C(C)(C)CC(C)(C)C + ClCl -> COC(=O)C(C)(C)C(Cl)C(C)(C)C + Cl                            chlorination of a saturated carbon                     -119         -114
SN1C=CC=CC1 + Br -> SN1CC=CC(Br)C1                                                            addition of hydrogen bromide to the C=C bond           -48          -2
SN1C=CC=CC1 + Br -> SN1C=CCC(Br)C1                                                            addition of hydrogen bromide to the C=C bond           -64          -19
SN1C=CC=CC1 + BrBr -> SN1CC=CC(Br)C1Br                                                        addition of bromine to the C=C bond                    -119         -71
SN1C=CC=CC1 + ClCl -> SN1C=CC=CC1Cl + Cl                                                      chlorination of a saturated carbon                     -158         -156
SN1C=CC=CC1 + BrBr -> SN1C=CC(Br)C(Br)C1                                                      addition of bromine to the C=C bond                    -119         -70
SN1C=CC=CC1 + Cl -> SN1C=CCC(Cl)C1                                                            addition of hydrogen chloride to the C=C bond          -57          -11
SN1C=CC=CC1 + Cl -> SN1CC=CCC1Cl                                                              addition of hydrogen chloride to the C=C bond          -60          -13
SN1C=CC=CC1 + O -> OC1CC=CCN1S                                                                addition of water to the C=C bond                      -41          8
CCn1cnnc1 + ClCl -> CC(Cl)n1cnnc1 + Cl                                                        chlorination of a saturated carbon                     -118         -115
CCn1cnnc1 + ClCl -> ClCCn1cnnc1 + Cl                                                          chlorination of a saturated carbon                     -111         -108
CCn1cnnc1 + O[N+](=O)[O-] -> CCn1cnnc1[N+](=O)[O-] + O                                        nitration of the aromatic ring with nitric acid        -92          -84
CCn1cnnc1 + ClCl -> CCn1cnnc1Cl + Cl                                                          chlorination of the aromatic ring                      -114         -111
CCn1cnnc1 + C -> CC + Cn1cnnc1                                                                exchange of groups with methane                        20           15